Calculated conformers (gas phase, atoms numbered as in the SMILES, hydrogens last, from a machine-learned potential, ±0.1 kcal/mol)

CS[C@H]1CCC=C[C@H]1c1ccco1:

conformer: shape | relative energy (kcal/mol)
1: C1-S2-C3-C4 175°; C7-C8-C9-C10 38° | 0.00
2: C1-S2-C3-C4 151°; C7-C8-C9-C10 21° | 0.02
3: C1-S2-C3-C4 -47°; C7-C8-C9-C10 -126° | 0.35
4: C1-S2-C3-C4 176°; C7-C8-C9-C10 -114° | 0.79
5: C1-S2-C3-C4 74°; C7-C8-C9-C10 -129° | 0.80

CS(=O)(=O)COC(=O)OCN:

1: C1-S2-C5-O6 -63°; S2-C5-O6-C7 -99°; C5-O6-C7-O8 -10°; O6-C7-O9-C10 179°; C7-O9-C10-N11 179° | 0.00
2: C1-S2-C5-O6 107°; S2-C5-O6-C7 -75°; C5-O6-C7-O8 -4°; O6-C7-O9-C10 -178°; C7-O9-C10-N11 178° | 0.16
3: C1-S2-C5-O6 77°; S2-C5-O6-C7 -93°; C5-O6-C7-O8 2°; O6-C7-O9-C10 -179°; C7-O9-C10-N11 -179° | 0.25

CP(C)(=O)CCS(C)(=O)=O:

1: C1-P2-C5-C6 -135°; P2-C5-C6-S7 -73°; C5-C6-S7-C8 109° | 0.00
2: C1-P2-C5-C6 -168°; P2-C5-C6-S7 -178°; C5-C6-S7-C8 -175° | 0.86
3: C1-P2-C5-C6 -179°; P2-C5-C6-S7 174°; C5-C6-S7-C8 -73° | 1.41
4: C1-P2-C5-C6 156°; P2-C5-C6-S7 101°; C5-C6-S7-C8 -178° | 1.50

CC(C)(C)[C@H]1OCCc2c[nH]nc21:

1: C1-C2-C5-O6 51° | 0.00
2: C1-C2-C5-O6 49° | 2.78

COCCC(=O)O[C@H](C)CC(F)F:

1: C1-O2-C3-C4 -171°; O2-C3-C4-C5 68°; C3-C4-C5-O6 38°; C4-C5-O7-C8 -178°; C5-O7-C8-C9 -81° | 0.00
2: C1-O2-C3-C4 174°; O2-C3-C4-C5 -68°; C3-C4-C5-O6 -42°; C4-C5-O7-C8 179°; C5-O7-C8-C9 -82° | 1.54
3: C1-O2-C3-C4 -67°; O2-C3-C4-C5 -49°; C3-C4-C5-O6 121°; C4-C5-O7-C8 178°; C5-O7-C8-C9 -142° | 1.70
4: C1-O2-C3-C4 -173°; O2-C3-C4-C5 67°; C3-C4-C5-O6 44°; C4-C5-O7-C8 -180°; C5-O7-C8-C9 -81° | 2.08
5: C1-O2-C3-C4 180°; O2-C3-C4-C5 179°; C3-C4-C5-O6 -7°; C4-C5-O7-C8 178°; C5-O7-C8-C9 -83° | 2.43

CC(=O)c1cc([SiH3])on1:

1: C1-C2-C4-C5 -180° | 0.00
2: C1-C2-C4-C5 0° | 5.03